## Electron affinities of radicals, calculated (isolated molecules, 298.15 K, ±0.7 kcal/mol)

| radical | anion | electron affinity (kcal/mol) |
| --- | --- | --- |
| O=C1C=CC=C[C]1c1ccc(C(F)(F)F)cc1 | O=c1cccc[c-]1-c1ccc(C(F)(F)F)cc1 | 64.2 |
| Cc1ccc(C(=O)Oc2c([NH])cccc2S(N)(=O)=O)[nH]1 | Cc1ccc(C(=O)Oc2c([NH-])cccc2S(N)(=O)=O)[nH]1 | 55.9 |
| Cc1ccc(C(=O)Oc2c(N)cccc2S([NH])(=O)=O)[nH]1 | Cc1ccc(C(=O)Oc2c(N)cccc2S([NH-])(=O)=O)[nH]1 | 91.5 |
| CC1=CC=C(C(=O)Oc2c(N)cccc2S(N)(=O)=O)[N]1 | Cc1ccc(C(=O)Oc2c(N)cccc2S(N)(=O)=O)[n-]1 | 80.6 |